**Computed bonds broken and formed (isolated molecules, 298.15 K, bond dissociation enthalpies in kJ/mol, ±2 kJ/mol)**

BrC=CC=CC1CCC1 + C → CC1CCC1 + C=CC=CBr; broken C-C in BrC=CC=CC1CCC1 433.6, C-H in C 438.0; formed C-C in CC1CCC1 378.5, C-H in C=CC=CBr 467.6; ΔH 871.6 - 846.1 = 25.5 kJ/mol